**Isomers (computed, isolated molecules, 298.15 K, from a machine-learned potential, ±0.3 kcal/mol)**

**C14H24FN3O2S2**

{"isomer": "O=C(N[C@H]1C[C@H]2CSCS[C@@H]2N1)N[C@H]1CCCCC[C@@H](F)O1", "delta_h_relative_to_the_lowest_isomer_listed_kcal_per_mol": 0.0}
{"isomer": "O=C(N[C@H]1C[C@H]2CSCS[C@H]2N1)N[C@H]1CCCCC[C@@H](F)O1", "delta_h_relative_to_the_lowest_isomer_listed_kcal_per_mol": 0.0}
{"isomer": "O=C(N[C@H]1C[C@@H]2CSCS[C@H]2N1)N[C@H]1CCCCC[C@H](F)O1", "delta_h_relative_to_the_lowest_isomer_listed_kcal_per_mol": 0.2}
{"isomer": "O=C(N[C@H]1C[C@H]2CSCS[C@@H]2N1)N[C@@H]1CCCCC[C@H](F)O1", "delta_h_relative_to_the_lowest_isomer_listed_kcal_per_mol": 1.8}

**C11H10F4N2O4**

{"isomer": "CC(=O)c1cc(C/C(O)=C/NO)c(OC(F)(F)F)nc1F", "delta_h_relative_to_the_lowest_isomer_listed_kcal_per_mol": 0.0}
{"isomer": "CC(=O)c1cc(C/C(O)=C\\NO)c(OC(F)(F)F)nc1F", "delta_h_relative_to_the_lowest_isomer_listed_kcal_per_mol": 2.0}

**C5H12N2O**

{"isomer": "CC(=O)CCC(N)N", "delta_h_relative_to_the_lowest_isomer_listed_kcal_per_mol": 0.0}
{"isomer": "CO/C(C)=N/CCN", "delta_h_relative_to_the_lowest_isomer_listed_kcal_per_mol": 16.5}
{"isomer": "CN(C)CC(=N)CO", "delta_h_relative_to_the_lowest_isomer_listed_kcal_per_mol": 23.5}
{"isomer": "CN(C)CNCC=O", "delta_h_relative_to_the_lowest_isomer_listed_kcal_per_mol": 27.9}
{"isomer": "COC[C@H]1C[N@]1CN", "delta_h_relative_to_the_lowest_isomer_listed_kcal_per_mol": 46.4}